**Bond dissociation enthalpy by substituent (computed, isolated molecules, 298.15 K, ±0.03 eV)**

substituent: molecule; product; bond dissociation enthalpy (eV)
ethynyl: C#Cc1cccc(C(=O)OCN(C)C)c1; C#Cc1cccc(C(=O)O[CH]N(C)C)c1 + [H]; 4.163
trifluoromethyl: CN(C)COC(=O)c1cccc(C(F)(F)F)c1; CN(C)[CH]OC(=O)c1cccc(C(F)(F)F)c1 + [H]; 4.180
H: CN(C)COC(=O)c1ccccc1; CN(C)[CH]OC(=O)c1ccccc1 + [H]; 4.164
carbamoyl: CN(C)COC(=O)c1cccc(C(N)=O)c1; CN(C)[CH]OC(=O)c1cccc(C(N)=O)c1 + [H]; 4.163
fluoro: CN(C)COC(=O)c1cccc(F)c1; CN(C)[CH]OC(=O)c1cccc(F)c1 + [H]; 4.165
acetyl: CC(=O)c1cccc(C(=O)OCN(C)C)c1; CC(=O)c1cccc(C(=O)O[CH]N(C)C)c1 + [H]; 4.153
formyl: CN(C)COC(=O)c1cccc(C=O)c1; CN(C)[CH]OC(=O)c1cccc(C=O)c1 + [H]; 4.165
hydroxy: CN(C)COC(=O)c1cccc(O)c1; CN(C)[CH]OC(=O)c1cccc(O)c1 + [H]; 4.174
dimethylamino: CN(C)COC(=O)c1cccc(N(C)C)c1; CN(C)[CH]OC(=O)c1cccc(N(C)C)c1 + [H]; 4.160
methyl: Cc1cccc(C(=O)OCN(C)C)c1; Cc1cccc(C(=O)O[CH]N(C)C)c1 + [H]; 4.162
tert-butyl: CN(C)COC(=O)c1cccc(C(C)(C)C)c1; CN(C)[CH]OC(=O)c1cccc(C(C)(C)C)c1 + [H]; 4.160
mercapto: CN(C)COC(=O)c1cccc(S)c1; CN(C)[CH]OC(=O)c1cccc(S)c1 + [H]; 4.166
isopropyl: CC(C)c1cccc(C(=O)OCN(C)C)c1; CC(C)c1cccc(C(=O)O[CH]N(C)C)c1 + [H]; 4.292
chloro: CN(C)COC(=O)c1cccc(Cl)c1; CN(C)[CH]OC(=O)c1cccc(Cl)c1 + [H]; 4.163
cyano: CN(C)COC(=O)c1cccc(C#N)c1; CN(C)[CH]OC(=O)c1cccc(C#N)c1 + [H]; 4.154
methoxycarbonyl: COC(=O)c1cccc(C(=O)OCN(C)C)c1; COC(=O)c1cccc(C(=O)O[CH]N(C)C)c1 + [H]; 4.160
cyclopropyl: CN(C)COC(=O)c1cccc(C2CC2)c1; CN(C)[CH]OC(=O)c1cccc(C2CC2)c1 + [H]; 4.193
ethyl: CCc1cccc(C(=O)OCN(C)C)c1; CCc1cccc(C(=O)O[CH]N(C)C)c1 + [H]; 4.162
nitro: CN(C)COC(=O)c1cccc([N+](=O)[O-])c1; CN(C)[CH]OC(=O)c1cccc([N+](=O)[O-])c1 + [H]; 4.161
methylsulfonyl: CN(C)COC(=O)c1cccc(S(C)(=O)=O)c1; CN(C)[CH]OC(=O)c1cccc(S(C)(=O)=O)c1 + [H]; 4.159